## Computed dissociation curves of dimethyl ether, COC and chloromethane, CCl, C···Cl (isolated molecules, molecules kept rigid in the shapes that they have in contact, zero with the same shapes far apart, ±0.1 kcal/mol)

distance (Å)	energy (kcal/mol)
3.35	-1.0
3.55	-2.6
3.75	-3.0
3.95	-2.8
4.15	-2.4
4.45	-1.9
4.75	-1.4
5.25	-0.8
5.75	-0.5
6.75	-0.3
7.75	-0.1
9.75	-0.1